Computed enthalpies of isomers of C11H12O4S (isolated molecules, 298.15 K, ±3 kJ/mol):

isomer,enthalpy above the lowest of these (kJ/mol)
O=C(O)CCSC(=O)COc1ccccc1,0.0
C=C[C@@H](OC(=O)CCC(=O)O)c1cccs1,16.8
CS(=O)(=O)[C@@H]1COC(=O)[C@H]1c1ccccc1,26.3
C[S@@](=O)COC(=O)/C=C/Oc1ccccc1,175.8